# Vibrations, computed (gas phase, harmonic)

## C=C(C)NC(=O)NOC(F)(F)F, C5H7F3N2O2

Frequencies (harmonic, cm-1): 36, 45, 63, 97, 123, 162, 196, 258, 278, 358, 401, 429, 460, 494, 525, 530, 590, 624, 657, 711, 722, 762, 826, 894, 896, 919, 966, 1034, 1076, 1082, 1101, 1246, 1256, 1284, 1302, 1331, 1418, 1444, 1446, 1492, 1501, 1590, 1717, 1798, 3033, 3093, 3153, 3182, 3295, 3552, 3647
Zero-point energy: 3.663 eV
Entropy at 298.15 K (vibrations below 60 cm^-1 counted as 60): 457.2 J/(mol K)
Rotational constants (GHz): 1.731, 0.512, 0.428

## C=C(C)NC(=O)NS(C)(=O)=O, C5H10N2O3S

Frequencies (harmonic, cm-1): 44, 48, 81, 117, 132, 193, 224, 247, 288, 315, 354, 368, 414, 460, 500, 523, 539, 577, 653, 672, 738, 780, 784, 892, 902, 917, 982, 988, 992, 1034, 1076, 1079, 1184, 1278, 1315, 1362, 1366, 1419, 1430, 1444, 1463, 1470, 1490, 1500, 1606, 1718, 1794, 3035, 3063, 3096, 3153, 3168, 3178, 3182, 3296, 3550, 3595
Zero-point energy: 4.468 eV
Entropy at 298.15 K (vibrations below 60 cm^-1 counted as 60): 454.2 J/(mol K)
Rotational constants (GHz): 1.865, 0.594, 0.507

## C=C(C)NC(=O)Nc1ccncc1, C9H11N3O

Frequencies (harmonic, cm-1): 31, 45, 70, 92, 124, 193, 212, 252, 317, 348, 390, 394, 485, 501, 538, 540, 571, 595, 675, 706, 745, 755, 761, 829, 876, 879, 885, 919, 976, 984, 1007, 1008, 1032, 1074, 1084, 1092, 1117, 1237, 1250, 1276, 1309, 1324, 1368, 1421, 1445, 1452, 1487, 1495, 1506, 1532, 1569, 1641, 1647, 1702, 1778, 3038, 3103, 3152, 3169, 3172, 3176, 3186, 3262, 3266, 3600, 3626
Zero-point energy: 5.287 eV
Entropy at 298.15 K (vibrations below 60 cm^-1 counted as 60): 458.7 J/(mol K)
Rotational constants (GHz): 2.040, 0.400, 0.345